## Geometry, calculated (gas phase, Å, at the energy minimum)

22
C8H10O4
C -1.863 -0.790 2.005
H -1.614 -2.309 -0.237
O 3.301 1.408 -3.492
C -0.966 -1.446 -0.215
H 3.293 0.754 -4.202
C -0.100 0.604 0.902
H 1.495 2.406 0.428
H 2.954 2.756 -1.450
H -0.708 1.507 0.989
O -1.813 0.019 2.914
H 0.543 0.550 1.783
C 2.323 1.883 -1.441
O 1.776 -0.054 -2.741
O 0.688 0.650 -0.282
H -2.266 -2.902 1.942
C -2.807 -1.963 2.053
H -0.307 -1.278 -1.055
H -3.530 -1.899 1.240
C -0.979 -0.607 0.826
C 1.510 1.694 -0.390
C 2.400 0.967 -2.580
H -3.327 -1.949 3.005
SMILES: C=C(CO/C=C\C(=O)O)C(C)=O

20
C7H9N3O
H -1.388 -0.178 -2.595
N -2.938 -1.306 -1.598
C -0.551 -0.393 1.750
C 0.970 0.488 0.329
N 0.312 0.127 -0.771
H -3.317 -1.814 -2.384
H -0.862 -0.579 2.770
C -1.316 -0.822 0.679
C -1.544 -0.962 -1.850
H -1.034 -1.852 -2.222
C 2.277 1.235 0.133
O 2.661 1.512 -0.978
H -3.495 -0.468 -1.497
H 2.426 2.213 2.029
C 3.042 1.599 1.375
C -0.833 -0.534 -0.595
H -2.242 -1.359 0.808
H 3.944 2.128 1.087
H 3.288 0.700 1.939
N 0.600 0.265 1.591
SMILES: CC(=O)c1nccc(CN)n1

17
C5H4F5NO2
F 3.089 -0.464 1.236
C -0.199 -0.734 0.215
F 0.276 2.377 0.435
H -0.552 -1.217 1.122
C 1.805 -0.690 1.404
H -1.745 0.867 0.557
F -1.015 2.555 -1.324
C -0.197 1.710 -0.642
H 0.636 1.441 -1.288
N -1.556 -0.256 -1.277
H -2.253 -0.039 -1.970
F 1.647 -1.891 1.959
O -0.655 -2.411 -1.643
C -1.014 0.530 -0.177
C -0.787 -1.372 -1.067
F 1.315 0.203 2.266
O 1.206 -0.610 0.197
SMILES: O=C1N[C@H](C(F)F)[C@@H]1OC(F)(F)F

37
C12H16N4O3S2
C -0.898 -3.237 1.503
H -0.262 1.287 -3.384
C -2.010 0.388 -0.166
S 2.383 -1.771 -0.334
H 2.155 2.172 -0.120
C -0.267 1.407 -0.809
C 0.980 -1.955 0.734
O 2.871 -3.086 -0.594
H -2.415 2.102 2.595
C -1.275 -2.185 2.331
H -0.016 2.570 1.089
N -1.683 1.208 0.857
N 0.827 1.654 -1.643
C -0.527 1.881 0.444
C 0.459 2.007 -3.011
C 1.794 2.571 -1.067
H 1.239 -0.017 1.612
H -3.107 0.526 2.160
H 0.020 3.010 -3.063
C -0.515 -1.016 2.364
H 2.639 2.659 -1.745
H 1.368 3.569 -0.902
N 1.833 -1.182 -1.739
H -1.481 -4.147 1.492
C 0.229 -3.125 0.696
H 1.352 1.977 -3.632
C -2.195 1.114 2.195
H 1.489 -0.217 -1.690
S -1.001 0.366 3.361
O 3.204 -0.751 0.232
H -3.119 -0.924 -0.870
O -3.087 -0.404 -0.061
H 0.542 -3.939 0.058
H -2.155 -2.264 2.954
N -1.218 0.477 -1.197
H 1.215 -1.816 -2.225
C 0.630 -0.907 1.576
SMILES: CN(C)c1cn(CSc2cccc(S(N)(=O)=O)c2)c(O)n1

32
C13H11F4NOS2
H 1.476 -2.047 2.539
F 3.159 -2.562 0.486
S 0.887 4.003 -0.965
S 2.068 -3.068 -1.891
H 2.127 -0.390 0.862
C 1.229 -1.458 -1.628
H 0.883 -0.457 3.022
F -5.297 0.688 -0.450
H -0.231 -1.643 2.341
C 0.783 -1.247 2.280
C -1.170 0.350 0.563
C -1.980 1.415 0.151
C 1.089 -0.722 0.880
C -4.020 0.767 -0.763
H 0.357 -1.305 -2.256
F -3.894 1.526 -1.852
N 2.329 3.223 -0.697
C 0.754 1.643 -0.013
C 0.208 0.442 0.488
H 2.982 1.412 0.011
H 1.676 -3.891 0.413
F -3.585 -0.453 -1.087
H 1.923 -0.628 -1.742
H -0.055 -2.266 -0.093
C 0.943 -1.828 -0.161
C -0.088 2.698 -0.412
C -1.481 2.601 -0.332
H -2.143 3.401 -0.629
C 2.123 2.029 -0.210
H -1.653 -0.540 0.938
O -3.365 1.279 0.299
C 1.967 -2.973 -0.089
SMILES: C[C@H](c1cc(OC(F)(F)F)cc2sncc12)[C@H]1CS[C@H]1F

21
C6H9NO4S
O 0.215 2.004 -2.975
C -2.792 -1.062 2.970
C 2.637 1.043 -2.984
O -2.043 -0.690 1.832
C 0.017 -0.200 0.871
H -3.830 -1.123 2.660
H -0.276 -1.538 2.493
N 1.831 0.314 -0.311
S 0.912 0.771 -2.784
H -2.694 -0.318 3.765
H -0.493 0.172 2.898
H 2.760 1.296 -4.035
O 0.530 -0.389 -3.528
H -1.433 -0.006 -0.755
H -2.471 -2.035 3.351
C 0.771 0.355 -1.073
C -0.427 0.037 -0.384
C -0.678 -0.586 2.127
H 2.943 1.867 -2.347
O 1.352 -0.044 0.945
H 3.172 0.132 -2.738
SMILES: COCc1cc(S(C)(=O)=O)no1